# Calculated vibrations (gas phase, harmonic)

## CS(=O)(=O)[C@H](C=O)/C=C/[SiH3], C5H10O3SSi

Frequencies (harmonic, cm-1): 50, 62, 72, 85, 123, 142, 188, 211, 226, 263, 288, 316, 356, 422, 467, 513, 610, 622, 680, 731, 776, 809, 849, 944, 954, 956, 970, 973, 978, 1006, 1028, 1121, 1156, 1217, 1233, 1317, 1337, 1353, 1379, 1416, 1456, 1464, 1651, 1769, 2254, 2256, 2260, 3009, 3063, 3070, 3132, 3163, 3170, 3181
Zero-point energy: 377.4 kJ/mol
Entropy at 298.15 K (vibrations below 60 cm^-1 counted as 60): 469.5 J/(mol K)
Rotational constants (GHz): 1.476, 0.612, 0.501

## CS(=O)(=O)[C@H](C=O)/C=C/c1ccc([N+](=O)[O-])cc1, C11H11NO5S

Frequencies (harmonic, cm-1): 18, 33, 48, 55, 58, 70, 87, 142, 172, 186, 202, 224, 235, 270, 309, 316, 355, 391, 416, 417, 436, 491, 506, 531, 534, 639, 652, 681, 699, 732, 758, 787, 833, 847, 853, 876, 893, 953, 971, 977, 985, 997, 1004, 1015, 1032, 1122, 1134, 1140, 1156, 1201, 1214, 1237, 1255, 1321, 1330, 1346, 1353, 1372, 1381, 1385, 1415, 1445, 1457, 1464, 1535, 1584, 1646, 1650, 1696, 1770, 3015, 3063, 3065, 3158, 3170, 3180, 3185, 3191, 3200, 3235, 3236
Zero-point energy: 556.2 kJ/mol
Entropy at 298.15 K (vibrations below 60 cm^-1 counted as 60): 569.9 J/(mol K)
Rotational constants (GHz): 1.025, 0.140, 0.131

## CS(=O)(=O)[C@H](C=O)/C=C\c1ccc([N+](=O)[O-])cc1, C11H11NO5S

Frequencies (harmonic, cm-1): 29, 39, 52, 62, 66, 79, 113, 131, 182, 198, 213, 228, 269, 288, 304, 332, 357, 388, 416, 423, 461, 496, 523, 545, 569, 635, 660, 670, 714, 738, 754, 791, 806, 815, 860, 871, 898, 949, 971, 980, 991, 1007, 1009, 1024, 1035, 1103, 1126, 1133, 1159, 1204, 1214, 1225, 1258, 1291, 1335, 1347, 1355, 1375, 1385, 1411, 1430, 1450, 1457, 1466, 1536, 1583, 1646, 1649, 1693, 1770, 3010, 3064, 3076, 3156, 3170, 3182, 3188, 3189, 3204, 3234, 3236
Zero-point energy: 557.8 kJ/mol
Entropy at 298.15 K (vibrations below 60 cm^-1 counted as 60): 561.2 J/(mol K)
Rotational constants (GHz): 0.833, 0.176, 0.161

## CS(=O)(=O)/C=C/[C@H](C#N)C=O, C6H7NO3S

Frequencies (harmonic, cm-1): 30, 51, 83, 97, 119, 161, 198, 216, 267, 315, 329, 370, 407, 468, 510, 518, 528, 640, 768, 813, 837, 925, 969, 978, 988, 1002, 1043, 1099, 1180, 1223, 1234, 1312, 1335, 1355, 1386, 1405, 1461, 1462, 1680, 1792, 2298, 2978, 3061, 3087, 3166, 3178, 3182, 3187
Zero-point energy: 333.1 kJ/mol
Entropy at 298.15 K (vibrations below 60 cm^-1 counted as 60): 457.4 J/(mol K)
Rotational constants (GHz): 1.639, 0.515, 0.439

## CS(=O)(=O)/C=C\[C@H](C#N)C=O, C6H7NO3S

Frequencies (harmonic, cm-1): 47, 74, 107, 116, 149, 160, 207, 239, 258, 283, 353, 383, 443, 504, 509, 533, 611, 628, 717, 749, 810, 844, 982, 984, 987, 1015, 1025, 1097, 1174, 1237, 1250, 1274, 1354, 1371, 1391, 1418, 1457, 1469, 1678, 1794, 2298, 2986, 3060, 3063, 3164, 3173, 3185, 3198
Zero-point energy: 333.8 kJ/mol
Entropy at 298.15 K (vibrations below 60 cm^-1 counted as 60): 446.2 J/(mol K)
Rotational constants (GHz): 1.967, 0.618, 0.547

## CS(=O)(=O)/C=C/[C@H](C=O)[C@H]1CO1, C7H10O4S

Frequencies (harmonic, cm-1): 31, 58, 69, 89, 110, 162, 171, 201, 222, 257, 293, 327, 347, 394, 451, 501, 513, 579, 678, 768, 783, 817, 836, 874, 911, 958, 976, 986, 995, 1036, 1067, 1100, 1160, 1171, 1177, 1202, 1232, 1253, 1292, 1301, 1326, 1354, 1379, 1414, 1461, 1462, 1472, 1539, 1686, 1783, 2939, 2998, 3061, 3119, 3149, 3155, 3166, 3177, 3200, 3218
Zero-point energy: 439.1 kJ/mol
Entropy at 298.15 K (vibrations below 60 cm^-1 counted as 60): 476.9 J/(mol K)
Rotational constants (GHz): 1.470, 0.424, 0.365